Heats of reaction (calculated, gas phase, 298.15 K, machine-learned potential, ±0.8 kcal/mol)

reaction                                                                                                           type                                             heat of reaction (kcal/mol)
CC(C)(C)c1cccc(CCO)c1 + nitric acid, O[N+](=O)[O-] ⇌ CC(C)(C)c1cccc(CCO)c1[N+](=O)[O-] + water, O                  nitration of the aromatic ring with nitric acid  -23.4
CC(C)(C)c1cccc(CCO)c1 ⇌ CC(C)(C)c1cccc(CC=O)c1 + hydrogen, [H][H]                                                  loss of hydrogen from the alcohol                18.4
CC(C)(C)c1cccc(CCO)c1 ⇌ C=Cc1cccc(C(C)(C)C)c1 + water, O                                                           loss of water                                    7.8
CC(C)(C)c1cccc(CCO)c1 + chlorine, ClCl ⇌ CC(C)(C)c1cc(Cl)cc(CCO)c1 + hydrogen chloride, Cl                         chlorination of the aromatic ring                -29.9
CC(C)(C)c1cccc(CCS)c1 + nitric acid, O[N+](=O)[O-] ⇌ CC(C)(C)c1cc(CCS)cc([N+](=O)[O-])c1 + water, O                nitration of the aromatic ring with nitric acid  -31.4
CC(C)(C)c1cccc(CCS)c1 + chlorine, ClCl ⇌ CC(C)(C)c1cc(CCS)ccc1Cl + hydrogen chloride, Cl                           chlorination of the aromatic ring                -25.9
CC(C)(C)c1cccc(CCS)c1 + chlorine, ClCl ⇌ CC(C)(C)c1cccc(CC(S)Cl)c1 + hydrogen chloride, Cl                         chlorination of a saturated carbon               -28.2
CC(C)(C)c1cccc(CCS)c1 + methane, C ⇌ CCc1cccc(C(C)(C)C)c1 + methanethiol, CS                                       exchange of groups with methane                  4.9
CC(C)(C)c1cccc(CCc2ccccc2)c1 + chlorine, ClCl ⇌ CC(C)(C)c1cccc(C(Cl)Cc2ccccc2)c1 + hydrogen chloride, Cl           chlorination of a saturated carbon               -30.1
CC(C)(C)c1cccc(CCc2ccccc2)c1 + nitric acid, O[N+](=O)[O-] ⇌ CC(C)(C)c1cc(CCc2ccccc2)cc([N+](=O)[O-])c1 + water, O  nitration of the aromatic ring with nitric acid  -32.1
CC(C)(C)c1cccc(CCc2ccccc2)c1 + nitric acid, O[N+](=O)[O-] ⇌ CC(C)(C)c1ccc([N+](=O)[O-])c(CCc2ccccc2)c1 + water, O  nitration of the aromatic ring with nitric acid  -29.6
CC(C)(C)c1cccc(CCc2ccccc2)c1 + methane, C ⇌ ethylbenzene, CCc1ccccc1 + Cc1cccc(C(C)(C)C)c1                         exchange of groups with methane                  5.1
CC(C)CCc1cccc(-c2ccccc2)c1 + chlorine, ClCl ⇌ CC(C)CC(Cl)c1cccc(-c2ccccc2)c1 + hydrogen chloride, Cl               chlorination of a saturated carbon               -30.4
CC(C)CCc1cccc(-c2ccccc2)c1 + chlorine, ClCl ⇌ CC(C)CCc1cccc(-c2ccccc2Cl)c1 + hydrogen chloride, Cl                 chlorination of the aromatic ring                -28.4
CC(C)CCc1cccc(-c2ccccc2)c1 + nitric acid, O[N+](=O)[O-] ⇌ CC(C)CCc1cccc(-c2ccccc2)c1[N+](=O)[O-] + water, O        nitration of the aromatic ring with nitric acid  -26.1
CC(C)CCc1cccc(-c2ccccc2)c1 + methane, C ⇌ isobutane, CC(C)C + CCc1cccc(-c2ccccc2)c1                                exchange of groups with methane                  2.9
CC(C)CCc1cccc(Br)c1 + nitric acid, O[N+](=O)[O-] ⇌ CC(C)CCc1cc(Br)ccc1[N+](=O)[O-] + water, O                      nitration of the aromatic ring with nitric acid  -27.6
CC(C)CCc1cccc(Br)c1 + nitric acid, O[N+](=O)[O-] ⇌ CC(C)CCc1cccc(Br)c1[N+](=O)[O-] + water, O                      nitration of the aromatic ring with nitric acid  -24.0
CC(C)CCc1cccc(Br)c1 + hydrogen chloride, Cl ⇌ CC(C)CCc1cccc(Cl)c1 + hydrogen bromide, Br                           exchange of bromine for chlorine                 1.1
CC(C)CCc1cccc(Br)c1 + chlorine, ClCl ⇌ CC(C)CCc1cccc(Br)c1Cl + hydrogen chloride, Cl                               chlorination of the aromatic ring                -27.5
CC(C)CCc1cccc(C(C)C)c1 + chlorine, ClCl ⇌ CC(C)c1cccc(CCC(C)(C)Cl)c1 + hydrogen chloride, Cl                       chlorination of a saturated carbon               -33.6
CC(C)CCc1cccc(C(C)C)c1 + chlorine, ClCl ⇌ CC(C)CCc1ccc(Cl)c(C(C)C)c1 + hydrogen chloride, Cl                       chlorination of the aromatic ring                -29.2
CC(C)CCc1cccc(C(C)C)c1 + methane, C ⇌ ethane, CC + CCCCc1cccc(C(C)C)c1                                             exchange of groups with methane                  4.3
CC(C)CCc1cccc(C(C)C)c1 + nitric acid, O[N+](=O)[O-] ⇌ CC(C)CCc1cc(C(C)C)ccc1[N+](=O)[O-] + water, O                nitration of the aromatic ring with nitric acid  -29.1